Calculated conformers of C=C/C=C(\C(=O)C#N)C(=O)OC (isolated molecules, atoms numbered as in the SMILES, hydrogens last, machine-learned potential, ±0.1 kcal/mol)

{"conformer": "1", "shape": "C1-C2-C3-C4 -179°; C3-C4-C5-O6 -37°; C3-C4-C9-O10 -11°; C4-C9-O11-C12 178°", "energy_above_the_lowest_kcal_per_mol": 0.00}
{"conformer": "2", "shape": "C1-C2-C3-C4 -180°; C3-C4-C5-O6 -33°; C3-C4-C9-O10 164°; C4-C9-O11-C12 177°", "energy_above_the_lowest_kcal_per_mol": 0.69}
{"conformer": "3", "shape": "C1-C2-C3-C4 40°; C3-C4-C5-O6 -124°; C3-C4-C9-O10 10°; C4-C9-O11-C12 179°", "energy_above_the_lowest_kcal_per_mol": 4.41}
{"conformer": "4", "shape": "C1-C2-C3-C4 -41°; C3-C4-C5-O6 -63°; C3-C4-C9-O10 -2°; C4-C9-O11-C12 179°", "energy_above_the_lowest_kcal_per_mol": 5.15}
{"conformer": "5", "shape": "C1-C2-C3-C4 42°; C3-C4-C5-O6 -52°; C3-C4-C9-O10 173°; C4-C9-O11-C12 179°", "energy_above_the_lowest_kcal_per_mol": 5.28}